Bonds broken and formed, computed (isolated molecules, 298.15 K, bond dissociation enthalpies in kcal/mol, machine-learned potential, ±0.5 kcal/mol)

COC(=O)C1CC1OC + ClCl -> COC(=O)C1C(Cl)C1OC + Cl
Broken: C-H in COC(=O)C1CC1OC 111.1, Cl-Cl in ClCl 57.8
Formed: C-Cl in COC(=O)C1C(Cl)C1OC 91.0, H-Cl in Cl 103.0
ΔH = 168.9 - 194.0 = -25.1 kcal/mol

COC(=O)C1CC1S + C -> COC + O=CC1CC1S
Broken: O-C in COC(=O)C1CC1S 100.8, C-H in C 104.7
Formed: O-C in COC 83.5, C-H in O=CC1CC1S 89.8
ΔH = 205.5 - 173.3 = 32.2 kcal/mol

COC1CC1C(C)=O + C -> COC + CC(=O)C1CC1
Broken: O-C in COC1CC1C(C)=O 95.3, C-H in C 104.7
Formed: O-C in COC 83.5, C-H in CC(=O)C1CC1 109.4
ΔH = 200.0 - 192.9 = 7.1 kcal/mol

COC1CC1CN + O -> COO + NCC1CC1
Broken: O-C in COC1CC1CN 94.4, O-H in O 118.6
Formed: O-O in COO 44.1, C-H in NCC1CC1 108.8
ΔH = 213.0 - 152.9 = 60.1 kcal/mol

COC1CC1OC(C)=O + [H][H] -> CO + CC(=O)OC1CC1
Broken: O-C in COC1CC1OC(C)=O 94.8, H-H in [H][H] 104.1
Formed: O-H in CO 104.7, C-H in CC(=O)OC1CC1 108.9
ΔH = 198.9 - 213.6 = -14.7 kcal/mol